Bonds broken and formed, calculated (gas phase, 298.15 K, bond dissociation enthalpies in kJ/mol, machine-learned potential, ±2 kJ/mol)

C=CCCC(=S)OC + hydrogen peroxide, OO -> C=CCCC(O)=S + methyl hydroperoxide, COO; broken C-O in C=CCCC(=S)OC 403, O-O in hydrogen peroxide, OO 210; formed C-O in C=CCCC(O)=S 437, O-O in methyl hydroperoxide, COO 184; ΔH 613 - 621 = -8 kJ/mol

COCC(=O)NCC(=O)OC + hydrogen chloride, Cl -> COC(=O)CNC(=O)C(Cl)OC + hydrogen, [H][H]; broken C-H in COCC(=O)NCC(=O)OC 373, Cl-H in hydrogen chloride, Cl 431; formed C-Cl in COC(=O)CNC(=O)C(Cl)OC 307, H-H in hydrogen, [H][H] 435; ΔH 804 - 742 = 62 kJ/mol